# Computed vibrations (gas phase, harmonic)

## O=C(O)[C@]1(Cl)S[C@@H](/N=C/c2cc(C(F)(F)F)ccc2S)CC[C@H]1Cl, C14H12Cl2F3NO2S2

Vibrational wavenumbers, cm⁻¹: 7, 11, 31, 37, 43, 77, 79, 86, 108, 133, 140, 170, 188, 198, 218, 246, 249, 273, 287, 299, 307, 334, 341, 379, 390, 400, 413, 424, 432, 453, 459, 483, 534, 551, 562, 590, 591, 610, 650, 678, 686, 694, 701, 734, 745, 778, 796, 849, 859, 888, 905, 924, 938, 958, 981, 986, 996, 1005, 1031, 1086, 1093, 1107, 1123, 1152, 1175, 1179, 1207, 1208, 1216, 1220, 1234, 1276, 1291, 1309, 1325, 1340, 1353, 1375, 1377, 1385, 1394, 1411, 1448, 1481, 1495, 1520, 1601, 1664, 1681, 1836, 2526, 2983, 3014, 3045, 3065, 3095, 3106, 3120, 3187, 3196, 3205, 3704
Zero-point energy: 154.0 kcal/mol
Entropy at 298.15 K (vibrations below 60 cm^-1 counted as 60): 668.2 J/(mol K)
Rotational constants (GHz): 0.428, 0.072, 0.070

## O=C(O)[C@]1(F)C[C@@H]2CCC[C@H]2N1CN(B(O)O)C1(Br)CCCC1, C14H23BBrFN2O4

Vibrational wavenumbers, cm⁻¹: 32, 33, 53, 64, 72, 92, 98, 103, 114, 126, 149, 161, 172, 192, 204, 241, 266, 277, 292, 330, 339, 346, 366, 368, 377, 408, 432, 490, 510, 530, 539, 544, 548, 591, 612, 623, 649, 664, 677, 687, 700, 750, 757, 761, 777, 821, 839, 855, 874, 892, 902, 920, 944, 973, 974, 994, 996, 1002, 1035, 1045, 1051, 1056, 1071, 1072, 1087, 1107, 1138, 1146, 1164, 1174, 1185, 1192, 1204, 1205, 1228, 1236, 1251, 1255, 1262, 1266, 1273, 1278, 1287, 1309, 1314, 1316, 1321, 1331, 1332, 1340, 1350, 1376, 1388, 1407, 1414, 1422, 1433, 1441, 1459, 1475, 1488, 1491, 1494, 1496, 1506, 1519, 1522, 1536, 1815, 2921, 3021, 3030, 3031, 3055, 3059, 3065, 3067, 3073, 3074, 3075, 3078, 3105, 3106, 3116, 3124, 3129, 3136, 3139, 3191, 3729, 3796, 3868
Zero-point energy: 241.1 kcal/mol
Entropy at 298.15 K (vibrations below 60 cm^-1 counted as 60): 649.8 J/(mol K)
Rotational constants (GHz): 0.306, 0.173, 0.142

## O=C(O)[C@]1(F)C[C@H]2CCS[C@@H]2S1, C7H9FO2S2

Vibrational wavenumbers, cm⁻¹: 45, 64, 89, 152, 187, 230, 258, 322, 328, 350, 375, 424, 490, 504, 565, 582, 600, 668, 682, 729, 772, 827, 863, 896, 921, 965, 983, 1009, 1068, 1111, 1123, 1132, 1154, 1197, 1213, 1229, 1242, 1282, 1294, 1308, 1333, 1361, 1407, 1416, 1481, 1492, 1506, 1815, 3036, 3048, 3058, 3066, 3078, 3107, 3135, 3138, 3770
Zero-point energy: 99.3 kcal/mol
Entropy at 298.15 K (vibrations below 60 cm^-1 counted as 60): 440.8 J/(mol K)
Rotational constants (GHz): 1.451, 0.480, 0.446